Geometry and vibrations of NC1(OCCO)CCCCC1, C8H17NO2 (computed, isolated molecules, Å, at the energy minimum)

Vibrational wavenumbers, cm⁻¹: 53, 107, 158, 169, 212, 258, 303, 313, 337, 367, 384, 438, 457, 485, 508, 556, 597, 715, 775, 790, 822, 865, 875, 914, 929, 938, 955, 982, 992, 1052, 1078, 1099, 1104, 1115, 1130, 1143, 1158, 1184, 1221, 1255, 1284, 1298, 1312, 1327, 1345, 1376, 1377, 1389, 1391, 1403, 1410, 1416, 1473, 1480, 1490, 1494, 1496, 1504, 1508, 1516, 1636, 3000, 3015, 3022, 3028, 3039, 3042, 3044, 3076, 3078, 3081, 3086, 3092, 3094, 3100, 3481, 3556, 3571
Zero-point energy: 160.3 kcal/mol
Entropy at 298.15 K (vibrations below 60 cm^-1 counted as 60): 421.1 J/(mol K)
Rotational constants (GHz): 2.011, 0.734, 0.700

28
NC1(OCCO)CCCCC1 C8H17NO2
O -2.35 -2.25 0.63
H 1.52 1.88 0.84
C 1.14 2.06 -1.27
H 0.66 -2.31 -1.03
C 1.93 1.49 -0.10
H -1.40 -0.31 -1.19
H -2.03 0.37 0.69
H -3.06 -1.31 2.27
H 2.97 1.80 -0.15
C -2.09 -1.48 1.78
H 1.60 1.73 -2.21
H -0.79 1.97 -0.34
H 0.95 -2.40 0.58
H 1.17 3.15 -1.26
H 2.36 -0.44 0.80
C -0.31 1.57 -1.24
H 0.07 -0.34 -2.13
H 2.33 -0.44 -0.96
C 1.85 -0.03 -0.07
C -0.38 0.05 -1.21
N 0.33 -2.00 -0.12
H -0.86 1.95 -2.10
C 0.41 -0.54 -0.04
C -1.48 -0.12 1.50
H -1.48 -2.40 0.22
O -0.08 -0.13 1.23
H -1.45 -2.02 2.49
H -1.56 0.49 2.39